Reaction energies, calculated (isolated molecules, 298.15 K, ±0.8 kcal/mol)

reaction	reaction enthalpy (kcal/mol)
CCc1c[nH]c2cc(C3CC3)ccc12 + ClCl -> CCc1c[nH]c2cc(C3(Cl)CC3)ccc12 + Cl	-29.1
CCc1c[nH]c2cc(C3CC3)ccc12 + O[N+](=O)[O-] -> CCc1c[nH]c2cc(C3CC3)cc([N+](=O)[O-])c12 + O	-29.0
CCc1c[nH]c2cc(C3CC3)ccc12 + [H][H] -> CCc1c[nH]c2cc(C(C)C)ccc12	-36.7
CCc1c[nH]c2cc(C3CC3)ccc12 + [H][H] -> CCCc1ccc2c(CC)c[nH]c2c1	-35.8